# Calculated isomers (gas phase, 298.15 K, ±0.018 eV)

## C8H14FNO

| isomer | relative enthalpy (eV) |
| --- | --- |
| C=C(CO/C=C/CF)N(C)C | 1.249 |
| C=C[C@@H](CCO)N/C=C/CF | 0.728 |
| CN(CCF)C(=O)CC1CC1 | 0.000 |

## C5H8OS

| isomer | relative enthalpy (eV) |
| --- | --- |
| C[C@@H]1C=C1[S@@](C)=O | 1.375 |
| CC1=C[C@@H]1[S@@](C)=O | 1.036 |
| C[S@@](=O)C1=CCC1 | 0.374 |
| C[S@@](=O)[C@H]1C=CC1 | 0.319 |
| CO[C@@H]1C=C(S)C1 | 0.000 |